Calculated forces (±0.00018 hartree/bohr), one bond to hydrogen stretched or pressed. Atoms in the order of the SMILES, hydrogens last

molecule,bond,relaxed length (bohr),length (bohr),"force on H, away from its neighbour (hartree/bohr)",energy above the relaxed shape (hartree)
O=C(CCO)CC(=O)OO,C3–H11,2.067,1.903,0.0703,0.0053
COCC1=CCC[C@H]1CCl,C6–H17,2.059,2.264,-0.0504,0.0057
C=C[C@H](N/C=C/P(C)C)C(C)=O,N4–H17,1.903,1.751,0.0912,0.0063